Geometry and vibrations (calculated, isolated molecules, Å, at the energy minimum)

OCC[C@@H](O)[C@@H](B(O)OCO)C(F)(F)c1cnc2nnoc2c1F, C11H13BF3N3O6

Vibrational wavenumbers, cm⁻¹: 24, 36, 40, 45, 55, 79, 82, 91, 122, 126, 130, 156, 172, 182, 195, 199, 230, 258, 263, 271, 283, 293, 299, 310, 348, 354, 380, 399, 411, 429, 471, 493, 534, 546, 570, 589, 596, 613, 635, 641, 662, 684, 701, 733, 794, 795, 830, 844, 905, 913, 957, 972, 976, 1001, 1043, 1057, 1068, 1083, 1097, 1110, 1113, 1127, 1139, 1163, 1198, 1204, 1241, 1245, 1257, 1276, 1292, 1303, 1323, 1326, 1347, 1359, 1364, 1380, 1396, 1398, 1408, 1418, 1442, 1466, 1481, 1498, 1522, 1536, 1549, 1559, 1632, 1663, 3011, 3041, 3061, 3063, 3071, 3079, 3093, 3126, 3192, 3828, 3837, 3846, 3856
Zero-point energy: 167.1 kcal/mol
Entropy at 298.15 K (vibrations below 60 cm^-1 counted as 60): 671.6 J/(mol K)
Rotational constants (GHz): 0.368, 0.156, 0.146

37
C11H13BF3N3O6
O -2.540 -1.066 -3.499
C -1.833 -0.808 -2.295
C -1.430 0.651 -2.323
C -0.808 1.157 -1.027
O -1.721 1.013 0.063
C 0.468 0.415 -0.632
B 1.563 0.461 -1.789
O 1.813 1.666 -2.360
O 2.258 -0.618 -2.258
C 2.081 -1.931 -1.772
O 2.446 -2.064 -0.435
C 1.079 1.009 0.641
F 2.409 0.653 0.685
F 1.076 2.361 0.578
C 0.460 0.537 1.937
C 0.737 -0.792 2.334
N 0.263 -1.381 3.423
C -0.524 -0.596 4.147
N -1.171 -0.924 5.338
N -1.833 0.027 5.757
O -1.683 1.189 4.807
C -0.876 0.715 3.871
C -0.372 1.313 2.720
F -0.714 2.555 2.430
H -2.868 -1.966 -3.472
H -2.456 -1.004 -1.420
H -0.949 -1.451 -2.233
H -2.327 1.241 -2.525
H -0.747 0.831 -3.156
H -0.555 2.211 -1.157
H -2.433 1.645 -0.056
H 0.212 -0.618 -0.391
H 2.497 1.612 -3.032
H 2.681 -2.565 -2.421
H 1.036 -2.227 -1.828
H 3.381 -1.863 -0.352
H 1.383 -1.388 1.702

OCC[C@@H](O[C@@H]1N[C@@H]2CC[C@@H]2O1)c1ncncn1, C11H16N4O3

Vibrational wavenumbers, cm⁻¹: 26, 37, 44, 60, 88, 98, 116, 136, 197, 227, 237, 302, 331, 347, 377, 405, 432, 491, 509, 552, 573, 590, 650, 695, 705, 724, 749, 765, 800, 822, 847, 867, 870, 902, 906, 934, 965, 978, 995, 1007, 1013, 1023, 1041, 1045, 1068, 1093, 1120, 1132, 1139, 1151, 1160, 1164, 1183, 1210, 1224, 1229, 1251, 1256, 1272, 1277, 1285, 1318, 1321, 1331, 1353, 1367, 1381, 1392, 1405, 1425, 1435, 1455, 1458, 1465, 1468, 1477, 1491, 1518, 1589, 1611, 2991, 3052, 3061, 3078, 3086, 3095, 3109, 3110, 3120, 3123, 3136, 3154, 3190, 3193, 3564, 3782
Zero-point energy: 177.0 kcal/mol
Entropy at 298.15 K (vibrations below 60 cm^-1 counted as 60): 530.4 J/(mol K)
Rotational constants (GHz): 0.759, 0.291, 0.256

34
C11H16N4O3
O -2.862 -0.525 -0.455
C -2.764 0.549 0.459
C -1.569 0.441 1.396
C -0.227 0.693 0.712
O -0.110 -0.242 -0.340
C 1.179 -0.373 -0.900
N 1.103 -1.441 -1.852
C 1.465 -2.649 -1.116
C 0.338 -3.286 -0.272
C 1.033 -2.802 1.028
C 2.147 -2.142 0.187
O 2.118 -0.723 0.093
C -0.145 2.127 0.233
N -0.084 3.052 1.198
C -0.047 4.306 0.764
N -0.062 4.694 -0.512
C -0.116 3.687 -1.377
N -0.159 2.390 -1.072
H -2.006 -0.601 -0.888
H -2.738 1.508 -0.073
H -3.680 0.530 1.047
H -1.671 1.165 2.205
H -1.548 -0.559 1.832
H 0.581 0.551 1.434
H 1.492 0.568 -1.346
H 1.771 -1.267 -2.589
H 2.023 -3.329 -1.754
H -0.638 -2.847 -0.460
H 0.273 -4.367 -0.372
H 1.397 -3.601 1.670
H 0.462 -2.097 1.626
H 3.170 -2.434 0.409
H 0.001 5.085 1.514
H -0.126 3.941 -2.429

OCC[C@@H](Oc1nccnn1)c1ncn[nH]1, C8H10N6O2

Vibrational wavenumbers, cm⁻¹: 31, 51, 64, 68, 107, 140, 152, 189, 228, 237, 258, 318, 345, 398, 449, 509, 537, 560, 632, 656, 675, 723, 748, 784, 818, 855, 882, 898, 904, 935, 980, 994, 1003, 1033, 1057, 1074, 1094, 1111, 1117, 1132, 1137, 1188, 1205, 1215, 1260, 1262, 1304, 1316, 1342, 1364, 1389, 1413, 1419, 1426, 1458, 1470, 1473, 1509, 1531, 1582, 1584, 1604, 3028, 3066, 3079, 3112, 3130, 3180, 3218, 3274, 3628, 3864
Zero-point energy: 125.5 kcal/mol
Entropy at 298.15 K (vibrations below 60 cm^-1 counted as 60): 495.9 J/(mol K)
Rotational constants (GHz): 0.649, 0.454, 0.305

26
C8H10N6O2
O 0.005 0.794 3.116
C -1.312 0.669 2.589
C -1.330 1.351 1.240
C -0.297 0.771 0.297
O -0.638 -0.630 0.145
C 0.320 -1.482 -0.199
N -0.051 -2.770 -0.133
C 0.899 -3.621 -0.453
C 2.176 -3.182 -0.824
N 2.463 -1.895 -0.886
N 1.509 -1.015 -0.571
C -0.309 1.463 -1.027
N -1.275 2.229 -1.504
C -0.787 2.604 -2.715
N 0.408 2.124 -3.013
N 0.698 1.401 -1.914
H 0.036 0.357 3.968
H -1.584 -0.383 2.481
H -2.039 1.151 3.246
H -2.317 1.270 0.788
H -1.111 2.412 1.360
H 0.695 0.827 0.741
H 0.654 -4.675 -0.422
H 2.969 -3.866 -1.083
H -1.320 3.246 -3.393
H 1.537 0.850 -1.833

OCC[C@@H](Sc1cscn1)[C@@H]1CCCN[C@H]2CC[C@@H]12, C14H22N2OS2

Vibrational wavenumbers, cm⁻¹: 16, 41, 43, 44, 69, 95, 101, 143, 146, 149, 194, 209, 243, 266, 280, 302, 347, 368, 375, 393, 444, 456, 479, 487, 496, 514, 557, 603, 659, 666, 693, 715, 734, 774, 792, 818, 822, 849, 858, 871, 878, 898, 900, 917, 930, 955, 967, 970, 993, 1023, 1054, 1063, 1069, 1089, 1104, 1109, 1119, 1137, 1161, 1171, 1197, 1224, 1227, 1233, 1238, 1241, 1253, 1269, 1270, 1282, 1286, 1292, 1309, 1318, 1327, 1338, 1343, 1371, 1374, 1385, 1396, 1398, 1412, 1417, 1420, 1471, 1475, 1482, 1484, 1485, 1493, 1497, 1498, 1504, 1533, 2940, 2961, 3009, 3010, 3022, 3024, 3038, 3050, 3052, 3061, 3062, 3066, 3071, 3076, 3076, 3091, 3113, 3130, 3234, 3263, 3521, 3675
Zero-point energy: 220.0 kcal/mol
Entropy at 298.15 K (vibrations below 60 cm^-1 counted as 60): 586.3 J/(mol K)
Rotational constants (GHz): 0.587, 0.165, 0.161

41
C14H22N2OS2
O -0.122 -2.059 2.957
C -0.502 -0.693 2.919
C -1.422 -0.382 1.751
C -0.711 -0.578 0.409
S -1.856 -1.100 -0.910
C -2.215 -2.738 -0.392
C -3.136 -3.534 -1.020
S -3.190 -5.066 -0.267
C -1.999 -4.551 0.840
N -1.573 -3.327 0.673
C 0.043 0.678 -0.051
C -0.871 1.791 -0.578
C -0.312 3.189 -0.324
C 0.961 3.533 -1.082
N 2.064 2.618 -0.797
C 2.030 1.426 -1.626
C 3.255 0.520 -1.388
C 2.399 -0.382 -0.472
C 1.133 0.303 -1.039
H -0.561 -2.517 2.228
H 0.405 -0.084 2.861
H -1.006 -0.439 3.854
H -2.296 -1.031 1.820
H -1.783 0.646 1.830
H 0.012 -1.389 0.504
H -3.757 -3.293 -1.864
H -1.636 -5.198 1.623
H 0.540 1.060 0.847
H -1.049 1.646 -1.649
H -1.849 1.722 -0.096
H -0.119 3.298 0.747
H -1.070 3.930 -0.590
H 1.273 4.537 -0.794
H 0.741 3.557 -2.161
H 2.941 3.094 -0.962
H 1.821 1.674 -2.675
H 4.119 1.006 -0.938
H 3.565 0.013 -2.300
H 2.491 -1.457 -0.609
H 2.538 -0.144 0.582
H 0.704 -0.282 -1.856